# Conformers of CC(=O)O/C=C(/Cc1ccccc1)C1CC1 (calculated, isolated molecules, atoms numbered as in the SMILES, hydrogens last, ±0.1 kcal/mol)

conformer	shape	energy above the lowest (kcal/mol)
1	C1-C2-O4-C5 -178°; C2-O4-C5-C6 -178°; C5-C6-C7-C8 119°; C6-C7-C8-C9 -72°; C5-C6-C14-C15 45°	0.00
2	C1-C2-O4-C5 -180°; C2-O4-C5-C6 -178°; C5-C6-C7-C8 -119°; C6-C7-C8-C9 75°; C5-C6-C14-C15 -45°	0.00
3	C1-C2-O4-C5 -179°; C2-O4-C5-C6 -176°; C5-C6-C7-C8 118°; C6-C7-C8-C9 -65°; C5-C6-C14-C15 113°	0.02
4	C1-C2-O4-C5 180°; C2-O4-C5-C6 176°; C5-C6-C7-C8 119°; C6-C7-C8-C9 -45°; C5-C6-C14-C15 -36°	0.37
5	C1-C2-O4-C5 175°; C2-O4-C5-C6 172°; C5-C6-C7-C8 111°; C6-C7-C8-C9 117°; C5-C6-C14-C15 -39°	0.46